Calculated tautomeric equilibria (gas phase, 298.15 K, ±1.7 kJ/mol):

tautomer A: tautomer B | ΔH (A to B) (kJ/mol) | ΔG (A to B) (kJ/mol)
CCCC(=O)CC#N: CCCC(O)=CC#N | 13 | 14
CCCC(=O)CC#N: CCC=C(O)CC#N | 40 | 40
CCCC(=O)CC(N)=O: CCC=C(O)C=C(N)O | 116 | 116
CCCC(=O)CC(N)=O: CCCC(=O)C=C(N)O | 15 | 18
CCCC(=O)CC(N)=O: CCC=C(O)CC(=N)O | 97 | 97
CCCC(=O)CC(N)=O: CCCC(O)=CC(N)=O | -5 | -6
CCCC(=O)CC1CC1: CCC=C(O)CC1CC1 | 45 | 45
CCCC(=O)CC1CC1: CCCC(O)=CC1CC1 | 36 | 37